Tautomers (calculated, isolated molecules, 298.15 K, machine-learned potential, ±0.02 eV)

tautomer A: tautomer B | ΔH (A to B) (eV) | ΔG (A to B) (eV)
COc1cnc(=N)[nH]c1: COc1cnc(N)nc1 | -0.812 | -0.800
NC(O)=CNC(O)=CC(=O)O: NC(=O)CNC(=O)CC(=O)O | -1.319 | -1.344
NC(O)=CN=C(O)CC(=O)O: NC(=O)CNC(=O)CC(=O)O | -1.305 | -1.314
NC(O)=CNC(=O)C=C(O)O: NC(=O)CNC(=O)CC(=O)O | -1.378 | -1.397
N=C(O)CNC(=O)CC(=O)O: NC(=O)CNC(=O)CC(=O)O | -0.573 | -0.558